Enthalpies of isomers, computed (isolated molecules, 298.15 K)

C5H7BrO4 (±0.5 kcal/mol):

isomer	enthalpy above the lowest of these (kcal/mol)
O=C(O)C[C@H](CBr)C(=O)O	0.0
O=C(O)CCC(=O)OCBr	10.5

C3H8O2Si (±0.3 kcal/mol):

isomer	enthalpy above the lowest of these (kcal/mol)
CO[SiH2]C(C)=O	0.0
O=COCC[SiH3]	12.4
[SiH3]OC[C@H]1CO1	25.8

C9H12OS (±0.2 kcal/mol):

isomer	enthalpy above the lowest of these (kcal/mol)
C=C/C=C/C=C/C=C/[S@](C)=O	0.0
C=C/C=C/C=C\C=C\[S@](C)=O	1.3
C=C/C=C/C=C/C=C\[S@](C)=O	2.5
C=C/C=C/C=C\C=C/[S@](C)=O	4.3